Binding of pairs of molecules (computed, isolated molecules, best geometry found, against the relaxed molecules far apart, ±0.4 kJ/mol):

pair: energy gained on contact (kJ/mol); closest contact
- C[N+](=O)[O-] (nitromethane) with CC(C)(C)C (neopentane): 10.6; H···H 2.54 Å
- C=C/C=C/CBr with CCl (chloromethane): 12.9; C···H 2.73 Å
- FCS with Cl (hydrogen chloride): 14.7; S···H 2.46 Å
- C[SiH2]CO with S (hydrogen sulfide): 15.6; O···H 2.17 Å
- CC[C@@H](C)CN with Cc1ccccc1 (toluene): 17.6; H···H 2.70 Å
- Cc1ccccc1 (toluene) with O=CC=O (glyoxal): 23.1; H···O 2.47 Å
- CBr (bromomethane) with c1ccc2[nH]ccc2c1 (indole): 23.8; H···N 2.79 Å
- OO (hydrogen peroxide) with O=CC=O (glyoxal): 28.1; H···O 1.94 Å
- COC (dimethyl ether) with OO (hydrogen peroxide): 33.1; O···H 1.80 Å
- C=C[C@@H](O)CN with CC(=O)O (acetic acid): 40.3; N···H 1.70 Å
- C[NH3+] (methylammonium) with c1cc[nH]c1 (pyrrole): 85.6; H···C 2.13 Å
- [OH3+] (hydronium) with CCl (chloromethane): 94.0; H···Cl 1.80 Å